# Calculated isomers (gas phase, 298.15 K, machine-learned potential, ±0.8 kJ/mol)

## C7H9N3OS

isomer	relative enthalpy (kJ/mol)
CO/N=C/c1cnnc(SC)c1	0
CO/N=C\c1cnnc(SC)c1	7

## C5H11PS

isomer	relative enthalpy (kJ/mol)
CP(C)/C=C/CS	0
CP(C)/C=C\CS	6